Heats of reaction, computed (isolated molecules, 298.15 K, ±0.02 eV):

reaction: type | reaction enthalpy (eV) | ΔG (eV)
CCC(O)CC(C)(C)C = CCC(=O)CC(C)(C)C + hydrogen, [H][H]: loss of hydrogen from the alcohol | 0.521 | 0.137
CCC(O)CC(C)(C)C + chlorine, ClCl = CCC(O)(Cl)CC(C)(C)C + hydrogen chloride, Cl: chlorination of a saturated carbon | -1.421 | -1.363
CCC(O)CC(F)(F)F + chlorine, ClCl = CCC(O)C(Cl)C(F)(F)F + hydrogen chloride, Cl: chlorination of a saturated carbon | -1.037 | -1.008
CCC(O)CC(F)(F)F = CCC(=O)CC(F)(F)F + hydrogen, [H][H]: loss of hydrogen from the alcohol | 0.730 | 0.335
CCC(O)CC=O + water, O = CCC(O)CC(O)O: hydration of the carbonyl group | -0.236 | 0.275
CCC(O)CC=O + hydrogen, [H][H] = CCC(O)CCO: hydrogenation of the C=O bond | -0.688 | -0.312
CCC(O)CCN = CCC(=O)CCN + hydrogen, [H][H]: loss of hydrogen from the alcohol | 0.644 | 0.223
CCC(O)CCN = CCC=CCN + water, O: loss of water | 0.591 | 0.056